Conformers (computed, gas phase, atoms numbered as in the SMILES, hydrogens last, ±0.4 kJ/mol)

O=C1N[C@H](O)[C@@H]1F:

{"conformer": "1", "shape": "N3-C4-O5-H10 -71°", "energy_above_the_lowest_kj_per_mol": 0.0}
{"conformer": "2", "shape": "N3-C4-O5-H10 97°", "energy_above_the_lowest_kj_per_mol": 16.9}

C=Cc1cccc(C(=O)CN)c1:

{"conformer": "1", "shape": "C1-C2-C3-C4 5°; C6-C7-C8-O9 179°; C7-C8-C10-N11 -179°; C8-C10-N11-H21 -54°", "energy_above_the_lowest_kj_per_mol": 0.0}
{"conformer": "2", "shape": "C1-C2-C3-C4 -179°; C6-C7-C8-O9 -179°; C7-C8-C10-N11 -179°; C8-C10-N11-H21 60°", "energy_above_the_lowest_kj_per_mol": 0.0}
{"conformer": "3", "shape": "C1-C2-C3-C4 167°; C6-C7-C8-O9 -2°; C7-C8-C10-N11 -179°; C8-C10-N11-H21 59°", "energy_above_the_lowest_kj_per_mol": 0.4}
{"conformer": "4", "shape": "C1-C2-C3-C4 3°; C6-C7-C8-O9 1°; C7-C8-C10-N11 180°; C8-C10-N11-H21 56°", "energy_above_the_lowest_kj_per_mol": 0.5}
{"conformer": "5", "shape": "C1-C2-C3-C4 -5°; C6-C7-C8-O9 177°; C7-C8-C10-N11 -172°; C8-C10-N11-H21 -139°; hydrogen bond N11-H···O9 2.15 Å", "energy_above_the_lowest_kj_per_mol": 3.3}

COc1cnc2nc(N[C@H]3CCc4ncsc4S3)ccc2c1:

{"conformer": "1", "shape": "C1-O2-C3-C4 178°; N7-C8-N9-C10 10°; C8-N9-C10-C11 79°", "energy_above_the_lowest_kj_per_mol": 0.0}
{"conformer": "2", "shape": "C1-O2-C3-C4 -1°; N7-C8-N9-C10 -12°; C8-N9-C10-C11 86°", "energy_above_the_lowest_kj_per_mol": 0.6}
{"conformer": "3", "shape": "C1-O2-C3-C4 -180°; N7-C8-N9-C10 160°; C8-N9-C10-C11 175°", "energy_above_the_lowest_kj_per_mol": 1.7}
{"conformer": "4", "shape": "C1-O2-C3-C4 -4°; N7-C8-N9-C10 10°; C8-N9-C10-C11 78°", "energy_above_the_lowest_kj_per_mol": 5.3}